Computed forces (kJ/mol/Å, ±0.9) and positions (Å), distorted molecules. Atoms in the order of the SMILES, hydrogens last

## CC(=O)C[C@@H](O)[S@@](C)=O

Energy above the relaxed shape: 144.0 kJ/mol

atom Fx Fy Fz x y z
C1 -284.3 -79.8 -359.3 -1.435 2.649 -0.688
C2 226.1 247.8 193.2 -0.706 1.331 -0.783
O3 -37.9 -95.6 -64.8 -0.557 0.732 -1.805
C4 -14.5 -131.5 -532.7 0.171 1.057 0.530
C5 95.4 57.3 181.0 0.826 -0.278 0.298
O6 198.3 177.7 -408.2 1.707 -0.499 1.414
S7 131.9 -52.0 156.8 -0.442 -1.620 0.326
C8 234.4 338.3 -29.4 0.620 -2.925 -0.428
O9 -103.2 -44.7 -76.0 -0.347 -1.847 1.831
H10 96.7 -20.9 266.1 -1.901 2.825 -1.801
H11 109.6 49.6 31.3 -0.912 3.523 -0.408
H12 -19.2 -5.1 10.6 -2.271 2.558 -0.001
H13 58.8 56.5 16.7 0.868 1.852 0.623
H14 -228.1 -7.1 346.4 -0.512 1.038 1.251
H15 48.4 -9.6 -45.3 1.349 -0.297 -0.632
H16 -229.6 -213.0 284.4 1.194 -0.958 1.998
H17 14.1 -83.8 156.9 0.709 -2.589 -1.526
H18 -129.9 -210.5 4.5 0.161 -3.829 -0.288
H19 -167.2 26.4 -132.2 1.620 -2.934 0.179

Bond to hydrogen, length, relaxed length, force on H away from its neighbour:
C1–H10 1.219 1.087 -282.9
C1–H11 1.056 1.090 103.6
C1–H12 1.086 1.090 21.9
C4–H13 1.061 1.093 82.4
C4–H14 0.993 1.093 408.4
C5–H15 1.067 1.087 63.4
O6–H16 0.903 0.979 422.8
C8–H17 1.152 1.088 -172.9
C8–H18 1.023 1.087 244.8
C8–H19 1.170 1.089 -211.7

## C#CCC(=O)C(=O)Cc1ccc(C#N)cc1

Energy above the relaxed shape: 77.3 kJ/mol

atom Fx Fy Fz x y z
C1 175.3 113.9 -361.7 -2.491 -0.174 -0.668
C2 -265.2 -170.3 536.1 -1.926 0.147 -1.753
C3 49.8 288.9 -91.6 -1.126 0.462 -2.880
C4 -251.6 -311.6 -28.5 0.349 0.719 -2.432
O5 142.2 212.9 17.1 0.847 1.777 -2.392
C6 100.9 228.3 87.0 1.032 -0.624 -1.999
O7 -47.2 -136.3 -71.3 0.793 -1.636 -2.563
C8 -69.4 -32.3 117.4 2.019 -0.446 -0.864
C9 87.0 213.2 -198.5 1.219 -0.268 0.456
C10 164.5 -291.9 -223.9 0.663 -1.316 1.096
C11 -252.4 -33.9 397.0 -0.096 -1.183 2.161
C12 6.7 23.8 -32.5 -0.379 0.085 2.680
C13 -189.1 29.9 203.8 -1.188 0.257 3.836
N14 155.6 -36.7 -175.2 -1.921 0.425 4.748
C15 50.6 -41.5 -43.1 0.114 1.202 2.023
C16 89.7 129.9 -75.4 0.916 1.009 0.911
H17 32.7 11.7 -46.5 -3.071 -0.407 0.212
H18 61.8 -134.4 42.0 -1.513 1.441 -3.338
H19 5.8 -72.1 -78.0 -1.165 -0.320 -3.592
H20 4.1 27.8 -10.7 2.644 0.419 -1.033
H21 22.3 -36.2 -5.2 2.634 -1.326 -0.791
H22 -29.3 5.5 25.5 0.917 -2.299 0.696
H23 46.3 48.3 -80.7 -0.518 -2.029 2.749
H24 -32.6 61.4 45.8 -0.060 2.196 2.343
H25 -58.6 -98.0 51.1 1.363 1.902 0.395

Bond to hydrogen, length, relaxed length, force on H away from its neighbour:
C1–H17 1.079 1.063 -58.0
C3–H18 1.148 1.087 -152.2
C3–H19 1.058 1.090 105.5
C8–H20 1.080 1.089 26.3
C8–H21 1.076 1.088 42.0
C10–H22 1.091 1.082 -21.1
C11–H23 1.113 1.082 -96.9
C15–H24 1.059 1.079 76.9
C16–H25 1.124 1.081 -124.6

## N#CCCCCON=O

Energy above the relaxed shape: 311.5 kJ/mol

atom Fx Fy Fz x y z
N1 316.1 138.6 -1037.2 1.084 0.555 3.673
C2 -303.8 -64.5 1042.1 1.466 0.748 2.407
C3 -295.6 -635.4 -68.3 1.729 1.144 1.028
C4 -118.5 184.9 485.5 0.386 0.810 0.136
C5 171.4 149.5 -345.0 -0.224 -0.592 0.253
C6 -53.6 108.7 -104.2 -1.501 -0.663 -0.552
O7 -11.7 -72.7 43.8 -1.196 -0.369 -1.984
N8 152.6 114.6 -571.8 -1.041 -1.586 -2.593
O9 -157.2 -55.6 591.2 -0.705 -1.430 -3.857
H10 60.5 88.6 33.4 2.357 0.344 0.593
H11 130.9 347.0 -33.1 1.991 2.085 0.835
H12 60.3 -161.1 1.0 -0.355 1.655 0.425
H13 111.5 46.0 -423.5 0.669 1.176 -0.740
H14 -118.0 -60.4 430.6 -0.449 -0.719 1.207
H15 -83.5 23.2 -55.1 0.570 -1.349 0.060
H16 151.7 -76.5 -19.7 -2.323 0.084 -0.272
H17 -13.3 -74.9 30.3 -1.968 -1.621 -0.582

Bond to hydrogen, length, relaxed length, force on H away from its neighbour:
C3–H10 1.106 1.091 -42.9
C3–H11 0.996 1.088 368.8
C4–H12 1.160 1.091 -155.6
C4–H13 0.991 1.089 423.3
C5–H14 0.988 1.093 450.3
C5–H15 1.114 1.094 -65.7
C6–H16 1.145 1.089 -163.6
C6–H17 1.066 1.089 72.3

## CC(=O)[C@@H](O)/C=C\C(=O)[C@@H]1CO1

Energy above the relaxed shape: 997.2 kJ/mol

atom Fx Fy Fz x y z
C1 677.4 122.2 -574.1 0.085 2.456 0.307
C2 -202.2 -8.1 339.4 -0.388 2.175 -1.101
O3 -4.8 56.5 -290.2 -0.466 3.161 -1.768
C4 400.7 205.5 36.3 -1.134 0.824 -1.462
O5 130.3 164.0 17.9 -1.654 1.096 -2.741
C6 -749.1 1253.3 -1256.6 0.198 -0.177 -1.349
C7 -1621.7 580.2 1726.7 0.498 -1.031 -0.657
C8 170.9 -111.6 -47.6 -0.336 -1.086 0.774
O9 87.0 -151.2 51.5 -1.134 -0.208 1.055
C10 -49.2 324.3 -152.0 0.002 -2.331 1.730
C11 908.1 1028.0 966.8 1.374 -2.727 1.996
O12 -1094.6 -1141.0 -1228.1 0.892 -3.315 1.142
H13 -75.7 -173.2 42.6 0.534 3.516 0.264
H14 -514.6 -101.8 520.7 -0.507 2.282 1.017
H15 26.2 47.8 29.0 0.879 1.706 0.456
H16 -69.6 -17.2 -129.3 -1.713 0.662 -0.536
H17 -133.5 -322.5 101.2 -1.255 2.108 -2.972
H18 88.1 86.5 -181.6 0.620 -0.281 -2.298
H19 1909.7 -1847.8 -250.5 1.054 -1.571 -0.723
H20 -49.5 -127.8 1.5 -0.712 -2.436 2.518
H21 163.9 192.6 140.0 2.111 -2.154 1.469
H22 2.0 -58.6 136.4 1.714 -3.152 2.902

Bond to hydrogen, length, relaxed length, force on H away from its neighbour:
C1–H13 1.152 1.086 -190.5
C1–H14 0.941 1.088 735.7
C1–H15 1.102 1.089 -9.7
C4–H16 1.104 1.093 -69.4
O5–H17 1.112 0.969 -362.4
C6–H18 1.044 1.084 192.1
C7–H19 0.778 1.081 2669.0
C10–H20 1.069 1.082 46.7
C11–H21 1.072 1.083 146.8
C11–H22 1.057 1.081 141.1

## C[C@@H](OO)[S@@](C)=O

Energy above the relaxed shape: 92.4 kJ/mol

atom Fx Fy Fz x y z
C1 45.1 266.7 462.6 0.848 1.244 0.931
C2 -24.2 -183.0 -43.5 0.062 0.032 0.760
O3 230.2 391.6 -155.4 -0.866 -0.167 1.869
O4 -120.8 -406.7 30.4 -1.227 -1.442 1.842
S5 130.7 7.0 3.1 -0.974 0.244 -0.801
C6 -62.4 -90.7 64.8 0.337 -0.295 -2.003
O7 -96.9 -77.5 -2.9 -1.933 -0.867 -0.738
H8 93.0 -137.9 -40.0 0.162 2.149 1.146
H9 -185.2 -40.4 -192.8 1.605 1.243 1.877
H10 87.2 20.2 -175.6 1.476 1.514 0.151
H11 -95.3 115.4 65.4 0.681 -0.916 0.559
H12 -17.7 1.4 -10.2 -1.778 -1.520 1.048
H13 -34.2 152.0 -38.4 0.622 -1.370 -1.723
H14 78.0 18.1 83.1 -0.183 -0.289 -2.996
H15 -27.5 -36.4 -50.9 1.175 0.410 -1.875

Bond to hydrogen, length, relaxed length, force on H away from its neighbour:
C1–H8 1.156 1.089 -170.6
C1–H9 1.212 1.087 -266.2
C1–H10 1.037 1.089 190.1
C2–H11 1.150 1.091 -157.9
O4–H12 0.970 0.977 18.3
C6–H13 1.147 1.088 -160.4
C6–H14 1.121 1.088 -109.7
C6–H15 1.103 1.088 -50.1

## C=C(C=O)C1CC1

Energy above the relaxed shape: 229.9 kJ/mol

atom Fx Fy Fz x y z
C1 -13.1 -53.0 31.0 1.592 0.087 -1.489
C2 8.5 362.8 -130.6 0.585 0.300 -0.628
C3 53.3 93.4 -80.4 0.053 1.680 -0.601
O4 1.0 -21.4 6.3 -0.854 2.073 0.099
C5 593.9 -996.8 -205.4 -0.114 -0.483 0.273
C6 -326.5 109.7 16.1 -1.437 -0.866 0.557
C7 -101.6 199.0 271.8 -0.465 -0.505 1.633
H8 -9.2 2.4 8.0 1.967 0.893 -2.106
H9 -3.1 -2.9 3.6 2.058 -0.883 -1.595
H10 -5.4 18.0 -0.8 0.562 2.368 -1.300
H11 -143.1 297.2 29.5 0.539 -1.716 0.096
H12 43.9 -6.0 -43.9 -1.863 -1.858 0.557
H13 -82.1 -0.3 58.1 -2.078 -0.079 0.196
H14 -67.2 3.6 73.8 -0.474 0.517 1.974
H15 50.6 -5.6 -36.8 -0.221 -1.247 2.377

Bond to hydrogen, length, relaxed length, force on H away from its neighbour:
C1–H8 1.082 1.082 -6.0
C1–H9 1.081 1.081 0.9
C3–H10 1.105 1.105 9.2
C5–H11 1.406 1.082 -330.7
C6–H12 1.080 1.080 -11.8
C6–H13 1.077 1.077 29.2
C7–H14 1.077 1.077 27.3
C7–H15 1.079 1.079 -10.1